Proton affinities, calculated (gas phase, 298.15 K, ±2 kJ/mol)

**CN(C)CC(=O)c1nnn(C)n1**

| ion formed | atom | proton affinity (kJ/mol) |
| --- | --- | --- |
| Cn1nnc(C(=O)C[NH+](C)C)n1 | N | 972 |
| CN(C)CC(=O)c1n[nH+]n(C)n1 | N | 808 |

**COC(=O)c1cccc(C(C)=O)c1**

| ion formed | atom | proton affinity (kJ/mol) |
| --- | --- | --- |
| COC(=O)c1cccc(C(C)=[OH+])c1 | O | 853 |
| COC(=[OH+])c1cccc(C(C)=O)c1 | O | 842 |
| C[OH+]C(=O)c1cccc(C(C)=O)c1 | O | 750 |

**C=CCOC=CB(O)O**

| ion formed | atom | proton affinity (kJ/mol) |
| --- | --- | --- |
| C=CC[OH+]C=CB(O)O | O | 836 |
| C=CCOC=CB(O)[OH2+] | O | 810 |

**C=CC([SiH3])OC=CC1CO1**

| ion formed | atom | proton affinity (kJ/mol) |
| --- | --- | --- |
| C=CC([SiH3])OC=CC1C[OH+]1 | O | 860 |
| C=CC([SiH3])[OH+]C=CC1CO1 | O | 794 |

**C#CCC=NCC(C)C**

| ion formed | atom | proton affinity (kJ/mol) |
| --- | --- | --- |
| C#CCC=[NH+]CC(C)C | N | 955 |

**C#CC1CCO1**

| ion formed | atom | proton affinity (kJ/mol) |
| --- | --- | --- |
| C#CC1CC[OH+]1 | O | 819 |

**CC(C)OC(=O)CF**

| ion formed | atom | proton affinity (kJ/mol) |
| --- | --- | --- |
| CC(C)OC(=[OH+])CF | O | 830 |
| CC(C)[OH+]C(=O)CF | O | 756 |

**Nc1ccc(C=Cc2cccc([N+](=O)[O-])c2)cc1**

| ion formed | atom | proton affinity (kJ/mol) |
| --- | --- | --- |
| [NH3+]c1ccc(C=Cc2cccc([N+](=O)[O-])c2)cc1 | N | 873 |

**CC(N)C(=O)OCF**

| ion formed | atom | proton affinity (kJ/mol) |
| --- | --- | --- |
| CC([NH3+])C(=O)OCF | N | 900 |

**NCc1cc(Cc2ccccc2)no1**

| ion formed | atom | proton affinity (kJ/mol) |
| --- | --- | --- |
| NCc1cc(Cc2ccccc2)[nH+]o1 | N | 919 |
| [NH3+]Cc1cc(Cc2ccccc2)no1 | N | 898 |

**CC(=O)CCC(=O)ON=Cc1ccc(C)cc1**

| ion formed | atom | proton affinity (kJ/mol) |
| --- | --- | --- |
| CC(=O)CCC(=O)O[NH+]=Cc1ccc(C)cc1 | N | 931 |
| CC(=O)CCC(=[OH+])ON=Cc1ccc(C)cc1 | O | 914 |